## Conformers, calculated (gas phase, atoms numbered as in the SMILES, hydrogens last, from a machine-learned potential, ±0.4 kJ/mol)

### C[C@@H]1C[C@@H]2[C@H](C#C[C@H]3CN[C@@H](F)C[C@H]3S(C)(=O)=O)CSC[C@@H]2O1

conformer: shape | ΔE (kJ/mol)
1: C13-C14-S15-C16 51°; C3 on C4 axial; C6 on C5 equatorial; O23 on C22 equatorial; C7 on C8 axial; F12 on C11 equatorial; S15 on C14 equatorial | 0.00
2: C13-C14-S15-C16 50°; C3 on C4 axial; C6 on C5 equatorial; O23 on C22 equatorial; C7 on C8 axial; F12 on C11 equatorial; S15 on C14 equatorial | 0.42
3: C13-C14-S15-C16 -77°; C3 on C4 axial; C6 on C5 equatorial; O23 on C22 equatorial; C7 on C8 axial; F12 on C11 equatorial; S15 on C14 equatorial | 2.67
4: C13-C14-S15-C16 -77° | 11.58
5: C13-C14-S15-C16 54° | 11.76

### NC(=O)c1ccsn1

1: H9-N1-C2-O3 179°; N1-C2-C4-C5 -180° | 0.00
2: H9-N1-C2-O3 11°; N1-C2-C4-C5 -27° | 31.10

### C=C[C@@H](OC(=O)CO)c1ccc(C#N)cc1

1: C1-C2-C3-O4 0°; C2-C3-O4-C5 -158°; C3-O4-C5-O6 3°; O4-C5-C7-O8 -178°; C5-C7-O8-H23 -4°; hydrogen bond O8-H···O6 2.10 Å | 0.00
2: C1-C2-C3-O4 123°; C2-C3-O4-C5 -162°; C3-O4-C5-O6 3°; O4-C5-C7-O8 -177°; C5-C7-O8-H23 -4°; hydrogen bond O8-H···O6 2.09 Å | 1.62
3: C1-C2-C3-O4 113°; C2-C3-O4-C5 -86°; C3-O4-C5-O6 -4°; O4-C5-C7-O8 177°; C5-C7-O8-H23 4°; hydrogen bond O8-H···O6 2.09 Å | 2.06
4: C1-C2-C3-O4 -1°; C2-C3-O4-C5 -98°; C3-O4-C5-O6 -1°; O4-C5-C7-O8 178°; C5-C7-O8-H23 2°; hydrogen bond O8-H···O6 2.09 Å | 3.98
5: C1-C2-C3-O4 -132°; C2-C3-O4-C5 -155°; C3-O4-C5-O6 1°; O4-C5-C7-O8 -22°; C5-C7-O8-H23 40° | 10.84

### CC(C)c1ncccc1[N+](=O)[O-]

1: C1-C2-C4-N5 77°; C8-C9-N10-O11 -139° | 0.00
2: C1-C2-C4-N5 92°; C8-C9-N10-O11 -126° | 10.69

### COC(=O)c1cc(/C=C/c2ccccn2)on1

1: C1-O2-C3-O4 0°; O2-C3-C5-C6 180°; C6-C7-C8-C9 180°; C8-C9-C10-C11 -180° | 0.00
2: C1-O2-C3-O4 0°; O2-C3-C5-C6 -1°; C6-C7-C8-C9 179°; C8-C9-C10-C11 -180° | 4.48
3: C1-O2-C3-O4 0°; O2-C3-C5-C6 178°; C6-C7-C8-C9 0°; C8-C9-C10-C11 -179° | 4.76
4: C1-O2-C3-O4 0°; O2-C3-C5-C6 -179°; C6-C7-C8-C9 -180°; C8-C9-C10-C11 3° | 7.70

### COC(=O)c1cc(/C=C\c2ccccn2)on1

1: C1-O2-C3-O4 0°; O2-C3-C5-C6 179°; C6-C7-C8-C9 -2°; C8-C9-C10-C11 -177° | 0.00
2: C1-O2-C3-O4 -1°; O2-C3-C5-C6 179°; C6-C7-C8-C9 -20°; C8-C9-C10-C11 -42° | 5.47
3: C1-O2-C3-O4 0°; O2-C3-C5-C6 -178°; C6-C7-C8-C9 -21°; C8-C9-C10-C11 -39° | 5.48
4: C1-O2-C3-O4 0°; O2-C3-C5-C6 179°; C6-C7-C8-C9 -176°; C8-C9-C10-C11 40° | 7.42
5: C1-O2-C3-O4 0°; O2-C3-C5-C6 179°; C6-C7-C8-C9 158°; C8-C9-C10-C11 -36° | 7.79